Enthalpies of isomers (computed, gas phase, 298.15 K):

C13H16O2 (±0.03 eV)

isomer	enthalpy above the lowest of these (eV)
O=C(Cc1ccccc1)OCC1CCC1	0.331
C=CC[C@@H](C)OC(=O)Cc1ccccc1	0.000
COc1ccc(CC(=O)CC2CC2)cc1	1.209
O=C(COc1ccccc1)CC1CCC1	1.162
C=C(C)CC(=O)Cc1ccc(OC)cc1	0.802
O=C(CCc1ccccc1)OCC1CC1	0.381
C=CCCC(=O)OCc1ccc(C)cc1	0.101
O=C(CC1CC1)OCCc1ccccc1	0.430
Cc1ccc(COC(=O)CC2CC2)cc1	0.395
O=C(CC1CCC1)OCc1ccccc1	0.370
COC(=O)C/C=C/CCc1ccccc1	0.156
CC(=O)OC/C=C/CCc1ccccc1	0.023

C8H15N5O2 (±0.011 eV)

isomer	enthalpy above the lowest of these (eV)
N#C/C(=N/O)[C@@H]1CN[C@@H](CN)C[C@@H]1NO	0.051
N#C/C(=N/O)[C@@H]1CN[C@@H](CN)C[C@H]1NO	0.000
N#C/C(=N/O)[C@@H]1CN[C@H](CN)C[C@@H]1NO	0.026
N#C/C(=N/O)[C@@H]1CN[C@H](CN)C[C@H]1NO	0.075

C7H12N2O3 (±0.01 eV)

isomer	enthalpy above the lowest of these (eV)
CN(C)C(=O)/C=C/[C@@H](O)C(N)=O	0.242
CN(C)C(=O)/C=C\[C@@H](O)C(N)=O	0.000

C6H9N3O2 (±0.009 eV)

isomer	enthalpy above the lowest of these (eV)
N#CC/C=N/OC(=O)CCN	0.000
N#CC/C=N\OC(=O)CCN	0.015

C6H7F (±0.014 eV)

isomer	enthalpy above the lowest of these (eV)
CC#CC/C=C/F	0.747
C#C[C@@H](F)CC=C	0.963
C=C/C=C/C=C\F	0.000

C12H9N3 (±0.03 eV)

isomer	enthalpy above the lowest of these (eV)
N#Cc1cnc(Cc2ccccc2)cn1	0.160
N#Cc1nccc(Cc2ccccc2)n1	0.000
C=Cc1cc(-c2ccc(C#N)cc2)n[nH]1	0.503

C10H13NO3 (±0.01 eV)

isomer	enthalpy above the lowest of these (eV)
C=C[C@@H](CC#N)OC/C=C/OC(C)=O	0.017
C=C[C@@H](CC#N)OC/C=C\OC(C)=O	0.000

C6H11N (±0.007 eV)

isomer	enthalpy above the lowest of these (eV)
N/C=C/CC1CC1	0.010
N/C=C\CC1CC1	0.000